Reaction thermochemistry, calculated (gas phase, 298.15 K, ±0.6 kcal/mol)

{"reaction": "CC(=O)C=[O+][O-] + methylamine, CN → CN=C(C)C=[O+][O-] + water, O", "type": "imine formation with methylamine", "delta_h_kcal_per_mol": -5.3, "delta_g_kcal_per_mol": -4.3}
{"reaction": "C#CC1CCN(CN)C(=O)C1 + methane, C → acetylene, C#C + CC1CCN(CN)C(=O)C1", "type": "exchange of groups with methane", "delta_h_kcal_per_mol": 5.8, "delta_g_kcal_per_mol": 5.7}
{"reaction": "O=C(O)CC1CCN=N1 + methylamine, CN → CNC(=O)CC1CCN=N1 + water, O", "type": "condensation of the acid with methylamine", "delta_h_kcal_per_mol": -7.5, "delta_g_kcal_per_mol": -6.6}
{"reaction": "CC(=O)c1coc(C(C)=O)n1 + hydrogen, [H][H] → CC(=O)c1nc(C(C)O)co1", "type": "hydrogenation of the C=O bond", "delta_h_kcal_per_mol": -13.3, "delta_g_kcal_per_mol": -4.2}
{"reaction": "COC(=O)c1cccc(C(=O)NCCl)c1 + chlorine, ClCl → O=C(NCCl)c1cccc(C(=O)OCCl)c1 + hydrogen chloride, Cl", "type": "chlorination of a saturated carbon", "delta_h_kcal_per_mol": -27.7, "delta_g_kcal_per_mol": -26.7}
{"reaction": "Cc1nc(CN)n[nH]1 + methane, C → methylamine, CN + Cc1n[nH]c(C)n1", "type": "exchange of groups with methane", "delta_h_kcal_per_mol": 3.8, "delta_g_kcal_per_mol": 1.8}
{"reaction": "NCCCCCCCl + water, O → NCCCCCCO + hydrogen chloride, Cl", "type": "exchange of chlorine for hydroxyl", "delta_h_kcal_per_mol": 4.3, "delta_g_kcal_per_mol": 6.8}
{"reaction": "CC(C)(C)C1COC(ON=O)C1 + chlorine, ClCl → CC(C)(C)C1COC(Cl)(ON=O)C1 + hydrogen chloride, Cl", "type": "chlorination of a saturated carbon", "delta_h_kcal_per_mol": -30.2, "delta_g_kcal_per_mol": -29.2}